Computed reaction energies (isolated molecules, 298.15 K, ±1.7 to 3 kJ/mol)

reaction	reaction enthalpy (kJ/mol)	ΔG (kJ/mol)	log10 K
O=CC=CN[N+](=O)[O-] + Br ⇌ O=CCC(Br)N[N+](=O)[O-]	-38	7	-1.2
O=CC=CN[N+](=O)[O-] + C ⇌ C=O + CC=CN[N+](=O)[O-]	72	62	-10.9
O=CC=CN[N+](=O)[O-] + O ⇌ O=[N+]([O-])NC=CC(O)O	-4	41	-7.1
O=CC=CN[N+](=O)[O-] + CO ⇌ COC(O)C=CN[N+](=O)[O-]	-25	25	-4.5
O=CC=CN[N+](=O)[O-] + [H][H] ⇌ O=CCCN[N+](=O)[O-]	-96	-60	10.5
O=CC=CN[N+](=O)[O-] + C#N ⇌ N#CC(O)C=CN[N+](=O)[O-]	-11	30	-5.3
O=CC=CN[N+](=O)[O-] + C=CC=C ⇌ O=CC1CC=CCC1N[N+](=O)[O-]	-143	-81	14.2
O=CC=CN[N+](=O)[O-] + BrBr ⇌ O=CC(Br)C(Br)N[N+](=O)[O-]	-65	-18	3.1
O=CC=CO + O ⇌ O=CC(O)CO	9	53	-9.3
O=CC=CO + Cl ⇌ O=CCC(O)Cl	-19	23	-4.1
O=CC=CO + C ⇌ C=O + CC=CO	90	78	-13.6
O=CC=CO + NO ⇌ OC=CC=NO + O	-43	-39	6.8
O=CC=CO + C=CC=C ⇌ O=CC1CC=CCC1O	-120	-62	10.9
O=CC=CO + Br ⇌ O=CCC(O)Br	-25	17	-3.0
O=CC=CO + CN ⇌ CN=CC=CO + O	-24	-19	3.3
O=CC=CO + [H][H] ⇌ O=CCCO	-67	-34	5.9
O=CC=COS(=O)(=O)O + O ⇌ O=S(=O)(O)OC=CC(O)O	-27	23	-4.1
O=CC=COS(=O)(=O)O + Br ⇌ O=CC(Br)COS(=O)(=O)O	-61	-17	3.0
O=CC=COS(=O)(=O)O + Cl ⇌ O=CC(Cl)COS(=O)(=O)O	-45	-2	0.4
O=CC=COS(=O)(=O)O + [H][H] ⇌ O=CCCOS(=O)(=O)O	-130	-92	16.1
O=CC=COS(=O)(=O)O + BrBr ⇌ O=CC(Br)C(Br)OS(=O)(=O)O	-91	-43	7.6
O=CC=COS(=O)(=O)O + O ⇌ O=CCC(O)OS(=O)(=O)O	-84	-37	6.4
O=CC=COS(=O)(=O)O + [H][H] ⇌ O=S(=O)(O)OC=CCO	-77	-41	7.2
O=CC=COS(=O)(=O)O + Cl ⇌ O=CCC(Cl)OS(=O)(=O)O	-61	-16	2.9
O=CC=CO[N+](=O)[O-] + Cl ⇌ O=CCC(Cl)O[N+](=O)[O-]	-51	-5	0.8
O=CC=CO[N+](=O)[O-] + Cl ⇌ O=CC(Cl)CO[N+](=O)[O-]	-41	6	-1.0
O=CC=CO[N+](=O)[O-] + CN ⇌ CN=CC=CO[N+](=O)[O-] + O	-25	-19	3.4
O=CC=CO[N+](=O)[O-] + Br ⇌ O=CC(Br)CO[N+](=O)[O-]	-52	-4	0.8
O=CC=CO[N+](=O)[O-] + [H][H] ⇌ O=[N+]([O-])OC=CCO	-61	-25	4.4
O=CC=CO[N+](=O)[O-] + O ⇌ O=CC=CO + O[N+](=O)[O-]	-37	-36	6.3
O=CC=CO[N+](=O)[O-] + O ⇌ O=CC(O)CO[N+](=O)[O-]	-34	14	-2.5
O=CC=CO[N+](=O)[O-] + NO ⇌ O=[N+]([O-])OC=CC=NO + O	-57	-50	8.7
O=CC=COc1ccccc1 + Br ⇌ O=CCC(Br)Oc1ccccc1	-53	-7	1.3
O=CC=COc1ccccc1 + ClCl ⇌ O=CC=COc1ccccc1Cl + Cl	-115	-112	19.7
O=CC=COc1ccccc1 + OO ⇌ O=C(O)C=COc1ccccc1 + O	-364	-358	62.8
O=CC=COc1ccccc1 + C ⇌ C=COc1ccccc1 + CC=O	32	21	-3.7
O=CC=COc1ccccc1 + O ⇌ OC(O)C=COc1ccccc1	-9	38	-6.7
O=CC=COc1ccccc1 + C ⇌ C=O + CC=COc1ccccc1	57	50	-8.8
O=CC=COc1ccccc1 + CO ⇌ COC(O)C=COc1ccccc1	-28	24	-4.3
O=CC=COc1ccccc1 + O ⇌ O=CCC(O)Oc1ccccc1	-54	-5	0.9
O=CC=CP(=O)(O)O + O ⇌ O=CC(O)CP(=O)(O)O	-60	-7	1.3
O=CC=CP(=O)(O)O + OO ⇌ O=C(O)C=CP(=O)(O)O + O	-365	-358	62.8
O=CC=CP(=O)(O)O + O ⇌ O=P(O)(O)C=CC(O)O	-23	32	-5.6
O=CC=CP(=O)(O)O + O ⇌ O=CCC(O)P(=O)(O)O	-45	7	-1.3
O=CC=CP(=O)(O)O + Br ⇌ O=CC(Br)CP(=O)(O)O	-78	-28	4.9
O=CC=CP(=O)(O)O + Cl ⇌ O=CCC(Cl)P(=O)(O)O	-58	-7	1.2
O=CC=CP(=O)(O)O + NO ⇌ O=P(O)(O)C=CC=NO + O	-63	-54	9.4
O=CC=CP(=O)(O)O + CO ⇌ COC(O)C=CP(=O)(O)O	-44	9	-1.6
O=CC=C[SiH3] + O ⇌ O=CC(O)C[SiH3]	-40	7	-1.3
O=CC=C[SiH3] + C ⇌ C=O + CC=C[SiH3]	47	42	-7.3
O=CC=C[SiH3] + BrBr ⇌ O=CC(Br)C([SiH3])Br	-94	-47	8.3
O=CC=C[SiH3] + Br ⇌ O=CC(Br)C[SiH3]	-56	-13	2.2
O=CC=C[SiH3] + C=CC=C ⇌ O=CC1CC=CCC1[SiH3]	-147	-84	14.7
O=CC=C[SiH3] + Cl ⇌ O=CC(Cl)C[SiH3]	-46	-3	0.5
O=CC=C[SiH3] + OO ⇌ O=C(O)C=C[SiH3] + O	-366	-357	62.5
O=CC=C[SiH3] + O ⇌ O=CCC(O)[SiH3]	-19	29	-5.1
O=CC=Cc1ccc([N+](=O)[O-])cc1 + O ⇌ O=CC(O)Cc1ccc([N+](=O)[O-])cc1	-27	22	-3.9
O=CC=Cc1ccc([N+](=O)[O-])cc1 + [H][H] ⇌ O=CCCc1ccc([N+](=O)[O-])cc1	-104	-66	11.6
O=CC=Cc1ccc([N+](=O)[O-])cc1 + ClCl ⇌ O=CC=Cc1ccc([N+](=O)[O-])cc1Cl + Cl	-113	-110	19.3
O=CC=Cc1ccc([N+](=O)[O-])cc1 + [H][H] ⇌ O=[N+]([O-])c1ccc(C=CCO)cc1	-60	-24	4.3
O=CC=Cc1ccc([N+](=O)[O-])cc1 + C ⇌ C=O + CC=Cc1ccc([N+](=O)[O-])cc1	49	43	-7.5
O=CC=Cc1ccc([N+](=O)[O-])cc1 + C ⇌ C=CC=O + Cc1ccc([N+](=O)[O-])cc1	27	17	-2.9
O=CC=Cc1ccc([N+](=O)[O-])cc1 + Cl ⇌ O=CCC(Cl)c1ccc([N+](=O)[O-])cc1	-36	10	-1.8
O=CC=Cc1ccc([N+](=O)[O-])cc1 + Br ⇌ O=CCC(Br)c1ccc([N+](=O)[O-])cc1	-45	1	-0.2